# Conformers of NCc1cccc(F)c1CN, calculated (isolated molecules, atoms numbered as in the SMILES, hydrogens last, ±0.004 eV)

conformer	shape	relative energy (eV)
1	H12-N1-C2-C3 60°; N1-C2-C3-C4 -100°; C7-C9-C10-N11 98°; C9-C10-N11-H21 -179°; hydrogen bond N1-H···N11 2.26 Å	0.000
2	H12-N1-C2-C3 -177°; N1-C2-C3-C4 -101°; C7-C9-C10-N11 94°; C9-C10-N11-H21 -59°; hydrogen bond N1-H···N11 2.25 Å	0.039
3	H12-N1-C2-C3 177°; N1-C2-C3-C4 -108°; C7-C9-C10-N11 -74°; C9-C10-N11-H21 -56°	0.064
4	H12-N1-C2-C3 -59°; N1-C2-C3-C4 -98°; C7-C9-C10-N11 -73°; C9-C10-N11-H21 -55°	0.082
5	H12-N1-C2-C3 -150°; N1-C2-C3-C4 119°; C7-C9-C10-N11 -85°; C9-C10-N11-H21 -44°	0.100